## Isomers, calculated (gas phase, 298.15 K)

### C10H11ClF2N2O (±3 kJ/mol)

{"isomer": "N[C@H](C(=O)NCc1ccc(Cl)cc1)C(F)F", "delta_h_relative_to_the_lowest_isomer_listed_kj_per_mol": 0.0}
{"isomer": "N[C@H](C(=O)NCC(F)F)c1ccc(Cl)cc1", "delta_h_relative_to_the_lowest_isomer_listed_kj_per_mol": 3.8}

### C15H13NO (±3 kJ/mol)

{"isomer": "Nc1ccc(-c2cccc(/C=C/C=O)c2)cc1", "delta_h_relative_to_the_lowest_isomer_listed_kj_per_mol": 0.0}
{"isomer": "COc1cccc(Cc2ccc(C#N)cc2)c1", "delta_h_relative_to_the_lowest_isomer_listed_kj_per_mol": 20.7}

### C12H21NO (±1 kJ/mol)

{"isomer": "C#C[C@H]1C[C@@H](C)C[C@@H](OCC)CCN1", "delta_h_relative_to_the_lowest_isomer_listed_kj_per_mol": 0.0}
{"isomer": "C#C[C@H]1C[C@H](C)C[C@@H](OCC)CCN1", "delta_h_relative_to_the_lowest_isomer_listed_kj_per_mol": 5.9}
{"isomer": "C#C[C@H]1C[C@@H](C)C[C@H](OCC)CCN1", "delta_h_relative_to_the_lowest_isomer_listed_kj_per_mol": 7.9}
{"isomer": "C#C[C@H]1C[C@H](C)C[C@H](OCC)CCN1", "delta_h_relative_to_the_lowest_isomer_listed_kj_per_mol": 9.8}

### C7H12N2O3 (±0.9 kJ/mol)

{"isomer": "NC[C@H]1CCC(=O)[C@H]([N+](=O)[O-])C1", "delta_h_relative_to_the_lowest_isomer_listed_kj_per_mol": 0.0}
{"isomer": "NC[C@H]1CCC(=O)[C@@H]([N+](=O)[O-])C1", "delta_h_relative_to_the_lowest_isomer_listed_kj_per_mol": 0.5}

### C7H10FNO2 (±0.9 kJ/mol)

{"isomer": "C=C[C@H](F)OC/C=C/C(N)=O", "delta_h_relative_to_the_lowest_isomer_listed_kj_per_mol": 0.0}
{"isomer": "C=C[C@H](F)OC/C=C\\C(N)=O", "delta_h_relative_to_the_lowest_isomer_listed_kj_per_mol": 3.1}

### C9H13NS (±2 kJ/mol)

{"isomer": "CC(C)(C)c1ccc(S)cn1", "delta_h_relative_to_the_lowest_isomer_listed_kj_per_mol": 0.0}
{"isomer": "N[C@H](S)CCc1ccccc1", "delta_h_relative_to_the_lowest_isomer_listed_kj_per_mol": 3.1}
{"isomer": "CSc1ccc(C(C)C)cn1", "delta_h_relative_to_the_lowest_isomer_listed_kj_per_mol": 3.2}
{"isomer": "NCCCc1cccc(S)c1", "delta_h_relative_to_the_lowest_isomer_listed_kj_per_mol": 12.1}
{"isomer": "CSc1cccc(CCN)c1", "delta_h_relative_to_the_lowest_isomer_listed_kj_per_mol": 16.6}
{"isomer": "CSC(C)(C)c1cccnc1", "delta_h_relative_to_the_lowest_isomer_listed_kj_per_mol": 18.7}
{"isomer": "N[C@H]1CC[C@H](c2cccs2)C1", "delta_h_relative_to_the_lowest_isomer_listed_kj_per_mol": 26.0}
{"isomer": "CC(C)C(=N)Cc1cccs1", "delta_h_relative_to_the_lowest_isomer_listed_kj_per_mol": 46.2}
{"isomer": "CSc1cccc(N(C)C)c1", "delta_h_relative_to_the_lowest_isomer_listed_kj_per_mol": 60.7}
{"isomer": "C=C(C)C[C@H](N)c1cccs1", "delta_h_relative_to_the_lowest_isomer_listed_kj_per_mol": 72.9}
{"isomer": "C=C[C@H](C#N)C[C@H](C=C)SC", "delta_h_relative_to_the_lowest_isomer_listed_kj_per_mol": 153.3}
{"isomer": "C#CC/C=C\\N[C@H](C=C)SC", "delta_h_relative_to_the_lowest_isomer_listed_kj_per_mol": 316.3}

### C11H19BrF3N (±1.1 kJ/mol)

{"isomer": "C[C@H](CC(F)(F)F)[C@@H]1C[C@@H](Br)CCCCN1", "delta_h_relative_to_the_lowest_isomer_listed_kj_per_mol": 0.0}
{"isomer": "C[C@H](CC(F)(F)F)[C@@H]1C[C@H](Br)CCCCN1", "delta_h_relative_to_the_lowest_isomer_listed_kj_per_mol": 2.0}
{"isomer": "C[C@H](CC(F)(F)F)[C@H]1C[C@H](Br)CCCCN1", "delta_h_relative_to_the_lowest_isomer_listed_kj_per_mol": 3.1}
{"isomer": "C[C@H](CC(F)(F)F)[C@H]1C[C@@H](Br)CCCCN1", "delta_h_relative_to_the_lowest_isomer_listed_kj_per_mol": 3.1}

### C6H9NO (±1.5 kJ/mol)

{"isomer": "CC(C)C(=O)CC#N", "delta_h_relative_to_the_lowest_isomer_listed_kj_per_mol": 0.0}
{"isomer": "CCCC(=O)CC#N", "delta_h_relative_to_the_lowest_isomer_listed_kj_per_mol": 4.5}
{"isomer": "CC(C)c1cocn1", "delta_h_relative_to_the_lowest_isomer_listed_kj_per_mol": 8.1}
{"isomer": "N#CC[C@H]1CCCO1", "delta_h_relative_to_the_lowest_isomer_listed_kj_per_mol": 28.6}
{"isomer": "C[C@H]1CO[C@H](C#N)C1", "delta_h_relative_to_the_lowest_isomer_listed_kj_per_mol": 42.0}
{"isomer": "CCOc1cc[nH]c1", "delta_h_relative_to_the_lowest_isomer_listed_kj_per_mol": 51.6}
{"isomer": "C=C(C(N)=O)C1CC1", "delta_h_relative_to_the_lowest_isomer_listed_kj_per_mol": 55.8}
{"isomer": "CC(C)c1ccno1", "delta_h_relative_to_the_lowest_isomer_listed_kj_per_mol": 100.6}
{"isomer": "CC(C)c1ccon1", "delta_h_relative_to_the_lowest_isomer_listed_kj_per_mol": 103.4}
{"isomer": "C=C[C@H](C=O)/C=C\\N", "delta_h_relative_to_the_lowest_isomer_listed_kj_per_mol": 110.2}
{"isomer": "CO[C@H]1C[C@H]1CC#N", "delta_h_relative_to_the_lowest_isomer_listed_kj_per_mol": 139.7}
{"isomer": "C#CCCOC(C)=N", "delta_h_relative_to_the_lowest_isomer_listed_kj_per_mol": 165.3}